Proton affinities, computed (isolated molecules, 298.15 K, from a machine-learned potential, ±1.9 kJ/mol)

**COC(=S)CS(C)=O**

ion formed,atom,proton affinity (kJ/mol)
COC(=S)CS(C)=[OH+],O,906

**C=CC(=C)S(C)(=O)=O**

ion formed,atom,proton affinity (kJ/mol)
C=CC(=C)S(C)(=O)=[OH+],O,813

**[O-][O+]=Cc1ccccc1**

ion formed,atom,proton affinity (kJ/mol)
[O-][OH+2]=Cc1ccccc1,O,670